Bond strengths, calculated (gas phase, 298.15 K, some bonds left out, from a machine-learned potential, ±2 kJ/mol):

N#Cc1ncccc1N

bond	radicals formed	bond dissociation enthalpy (kJ/mol)
N-H	N#Cc1ncccc1[NH] + hydrogen atom ([H])	394
C-N	N#Cc1[c]cccn1 + amino radical ([NH2])	454
C-H	N#Cc1n[c]ccc1N + hydrogen atom ([H])	456
C-H	N#Cc1nc[c]cc1N + hydrogen atom ([H])	474
C-H	N#Cc1ncc[c]c1N + hydrogen atom ([H])	474
C-C	[C]#N + Nc1[c]nccc1	535

CC(C)(C)C1CCN(N)C(=O)C1

bond	radicals formed	bond dissociation enthalpy (kJ/mol)
N-N	CC(C)(C)C1CC[N]C(=O)C1 + amino radical ([NH2])	316
N-H	CC(C)(C)C1CCN([NH])C(=O)C1 + hydrogen atom ([H])	346
C-C	tert-butyl radical (C[C](C)C) + NN1CC[CH]CC1=O	352
C-C	methyl radical ([CH3]) + C[C](C)C1CCN(N)C(=O)C1	360
C-H	CC(C)(C)C1C[CH]N(N)C(=O)C1 + hydrogen atom ([H])	383
C-H	CC(C)(C)C1[CH]C(=O)N(N)CC1 + hydrogen atom ([H])	391
C-H	CC(C)(C)[C]1CCN(N)C(=O)C1 + hydrogen atom ([H])	407
C-H	CC(C)(C)C1[CH]CN(N)C(=O)C1 + hydrogen atom ([H])	416
C-H	[CH2]C(C)(C)C1CCN(N)C(=O)C1 + hydrogen atom ([H])	425

CCCOC(=O)C(N)CO

bond	radicals formed	bond dissociation enthalpy (kJ/mol)
C-C	CCCOC(=O)[CH]N + [CH2]O	294
C-H	CCCOC(=O)[C](N)CO + hydrogen atom ([H])	341
C-N	CCCOC(=O)[CH]CO + amino radical ([NH2])	345
C-C	CCCO[C]=O + N[CH]CO	366
C-C	ethyl radical ([CH2]C) + [CH2]OC(=O)C(N)CO	375
C-C	methyl radical ([CH3]) + [CH2]COC(=O)C(N)CO	380
C-H	CCCOC(=O)C(N)[CH]O + hydrogen atom ([H])	394
C-O	[CH2]C(N)C(=O)OCCC + hydroxyl radical ([OH])	406
C-H	CC[CH]OC(=O)C(N)CO + hydrogen atom ([H])	411
C-H	C[CH]COC(=O)C(N)CO + hydrogen atom ([H])	418
C-O	CCC[O] + NC([C]=O)CO	420
C-H	[CH2]CCOC(=O)C(N)CO + hydrogen atom ([H])	426
N-H	CCCOC(=O)C([NH])CO + hydrogen atom ([H])	426
O-H	CCCOC(=O)C(N)C[O] + hydrogen atom ([H])	448

COc1c(-c2ccccc2)cccc1[N+](=O)[O-]

bond	radicals formed	bond dissociation enthalpy (kJ/mol)
C-O	methyl radical ([CH3]) + [O]c1c(-c2ccccc2)cccc1[N+](=O)[O-]	271
C-N	COc1[c]cccc1-c1ccccc1 + O=[N+][O-]	284
C-O	methoxy radical (C[O]) + O=[N+]([O-])c1[c]c(-c2ccccc2)ccc1	407
C-H	[CH2]Oc1c(-c2ccccc2)cccc1[N+](=O)[O-] + hydrogen atom ([H])	415
C-H	COc1c(-c2[c]cccc2)cccc1[N+](=O)[O-] + hydrogen atom ([H])	472
C-H	COc1c(-c2c[c]ccc2)cccc1[N+](=O)[O-] + hydrogen atom ([H])	472
C-H	COc1c(-c2cc[c]cc2)cccc1[N+](=O)[O-] + hydrogen atom ([H])	473
C-H	COc1c(-c2ccccc2)[c]ccc1[N+](=O)[O-] + hydrogen atom ([H])	473
C-H	COc1c(-c2ccccc2)c[c]cc1[N+](=O)[O-] + hydrogen atom ([H])	477
C-H	COc1c([N+](=O)[O-])[c]ccc1-c1ccccc1 + hydrogen atom ([H])	483
C-C	COc1[c]cccc1[N+](=O)[O-] + phenyl radical ([c]1ccccc1)	488

CC(=O)CSCNC(C)=O

bond	radicals formed	bond dissociation enthalpy (kJ/mol)
C-S	CC(=O)C[S] + [CH2]NC(C)=O	296
C-S	[CH2]C(C)=O + CC(=O)NC[S]	296
C-C	acetyl radical (C[C]=O) + [CH2]SCNC(C)=O	325
C-H	CC(=O)[CH]SCNC(C)=O + hydrogen atom ([H])	346
C-C	methyl radical ([CH3]) + CC(=O)NCSC[C]=O	360
C-C	CC(=O)CSCN[C]=O + methyl radical ([CH3])	372
C-N	[CH2]SCC(C)=O + CC([NH])=O	379
C-H	CC(=O)CS[CH]NC(C)=O + hydrogen atom ([H])	384
C-H	[CH2]C(=O)CSCNC(C)=O + hydrogen atom ([H])	402
C-N	CC(=O)CSC[NH] + acetyl radical (C[C]=O)	409
C-H	[CH2]C(=O)NCSCC(C)=O + hydrogen atom ([H])	411
N-H	CC(=O)CSC[N]C(C)=O + hydrogen atom ([H])	451

O=CC1CCCC(C2CC2)C1

bond	radicals formed	bond dissociation enthalpy (kJ/mol)
C-C	formyl radical ([CH]=O) + [CH]1CCCC(C2CC2)C1	347
C-H	O=C[C]1CCCC(C2CC2)C1 + hydrogen atom ([H])	362
C-H	O=[C]C1CCCC(C2CC2)C1 + hydrogen atom ([H])	373
C-H	O=CC1CCC[C](C2CC2)C1 + hydrogen atom ([H])	404
C-C	O=CC1C[CH]CCC1 + [CH]1CC1	412
C-H	O=CC1C[CH]CC(C2CC2)C1 + hydrogen atom ([H])	414
C-H	O=CC1CC[CH]C(C2CC2)C1 + hydrogen atom ([H])	416
C-H	O=CC1[CH]CCC(C2CC2)C1 + hydrogen atom ([H])	416
C-H	O=CC1[CH]C(C2CC2)CCC1 + hydrogen atom ([H])	417
C-H	O=CC1CCCC([C]2CC2)C1 + hydrogen atom ([H])	446
C-H	O=CC1CCCC(C2[CH]C2)C1 + hydrogen atom ([H])	456